## Proton affinities, calculated (isolated molecules, 298.15 K, ±2 kJ/mol)

### C=CCC1CCC1CO

ion formed	atom	proton affinity (kJ/mol)
C=CCC1CCC1C[OH2+]	O	848

### CC(=O)C1CCC1CF

ion formed	atom	proton affinity (kJ/mol)
CC(=[OH+])C1CCC1CF	O	864

### CC(=O)C1CCC1N

ion formed	atom	proton affinity (kJ/mol)
CC(=O)C1CCC1[NH3+]	N	948
CC(=[OH+])C1CCC1N	O	884